Geometry of N#C[C@@]1([C@H](N)CCO)C[C@@H](NO)C1, C8H15N3O2 (computed, isolated molecules, Å, at the energy minimum):

Rotational constants (GHz): 1.402, 0.451, 0.376

28
C8H15N3O2
H 2.062 -1.247 0.319
N -1.230 1.211 0.628
H 4.447 0.433 -1.257
H 1.559 1.710 0.873
H -1.657 -2.021 -0.242
H -3.759 -1.869 0.908
H 3.738 1.063 1.062
C -3.303 -0.935 0.583
C 0.342 -0.284 -0.667
H -0.849 2.047 0.207
C -1.807 -1.142 0.389
C 1.341 -0.458 0.515
H 1.845 0.658 -1.964
H -0.744 1.050 1.501
N 0.311 -2.251 -2.392
H -1.349 -1.354 1.359
C 1.181 0.935 -1.150
H -3.755 -0.666 -0.379
N 3.359 1.138 0.124
H -1.645 0.306 -1.177
O -3.614 0.027 1.570
H 0.898 -0.601 1.499
C 0.328 -1.387 -1.622
H -3.073 0.800 1.364
C 1.926 0.940 0.194
O 3.935 0.015 -0.562
C -1.112 0.053 -0.256
H 0.625 1.830 -1.425